## Calculated conformers (gas phase, atoms numbered as in the SMILES, hydrogens last, ±0.4 kJ/mol)

### COCNS(=O)(=O)[C@@H]1C[C@H](C)[C@H](C=O)C1

conformer,shape,energy above the lowest (kJ/mol)
1,C1-O2-C3-N4 -180°; O2-C3-N4-S5 -77°; C3-N4-S5-O6 -174°; N4-S5-C8-C9 177°; C10-C12-C13-O14 -120°,0.00
2,C1-O2-C3-N4 -179°; O2-C3-N4-S5 77°; C3-N4-S5-O6 174°; N4-S5-C8-C9 -58°; C10-C12-C13-O14 105°,1.69
3,C1-O2-C3-N4 -70°; O2-C3-N4-S5 163°; C3-N4-S5-O6 136°; N4-S5-C8-C9 62°; C10-C12-C13-O14 -102°,6.83
4,C1-O2-C3-N4 68°; O2-C3-N4-S5 -131°; C3-N4-S5-O6 -15°; N4-S5-C8-C9 -180°; C10-C12-C13-O14 107°,8.70
5,C1-O2-C3-N4 -70°; O2-C3-N4-S5 156°; C3-N4-S5-O6 5°; N4-S5-C8-C9 -180°; C10-C12-C13-O14 -121°,8.94

### COCNc1ccc(C(=O)c2ccc3ncoc3c2)cn1

conformer,shape,energy above the lowest (kJ/mol)
1,C1-O2-C3-N4 -66°; O2-C3-N4-C5 -74°; C3-N4-C5-C6 10°; C7-C8-C9-O10 -21°; C8-C9-C11-C12 146°,0.00
2,C1-O2-C3-N4 71°; O2-C3-N4-C5 -96°; C3-N4-C5-C6 168°; C7-C8-C9-O10 -22°; C8-C9-C11-C12 150°,0.72
3,C1-O2-C3-N4 -64°; O2-C3-N4-C5 -67°; C3-N4-C5-C6 -2°; C7-C8-C9-O10 -151°; C8-C9-C11-C12 33°,1.23
4,C1-O2-C3-N4 64°; O2-C3-N4-C5 69°; C3-N4-C5-C6 -2°; C7-C8-C9-O10 150°; C8-C9-C11-C12 152°,1.84
5,C1-O2-C3-N4 173°; O2-C3-N4-C5 -77°; C3-N4-C5-C6 161°; C7-C8-C9-O10 -22°; C8-C9-C11-C12 -34°,5.22

### COCNc1ccc(C)cc1F

conformer,shape,energy above the lowest (kJ/mol)
1,C1-O2-C3-N4 64°; O2-C3-N4-C5 81°; C3-N4-C5-C6 -24°,0.00
2,C1-O2-C3-N4 -62°; O2-C3-N4-C5 -57°; C3-N4-C5-C6 -13°,0.08
3,C1-O2-C3-N4 178°; O2-C3-N4-C5 -65°; C3-N4-C5-C6 -15°,4.44
4,C1-O2-C3-N4 -176°; O2-C3-N4-C5 66°; C3-N4-C5-C6 12°,4.46
5,C1-O2-C3-N4 70°; O2-C3-N4-C5 -85°; C3-N4-C5-C6 -37°,5.00

### COCNc1ccccc1NC(=O)c1nnn[nH]1

conformer,shape,energy above the lowest (kJ/mol)
1,C1-O2-C3-N4 -62°; O2-C3-N4-C5 -62°; C3-N4-C5-C6 -3°; C9-C10-N11-C12 133°; C10-N11-C12-O13 6°; hydrogen bond N4-H···O13 1.91 Å,0.00
2,C1-O2-C3-N4 100°; O2-C3-N4-C5 -62°; C3-N4-C5-C6 97°; C9-C10-N11-C12 -10°; C10-N11-C12-O13 0°,7.57
3,C1-O2-C3-N4 -73°; O2-C3-N4-C5 91°; C3-N4-C5-C6 8°; C9-C10-N11-C12 -33°; C10-N11-C12-O13 -3°,15.94
4,C1-O2-C3-N4 176°; O2-C3-N4-C5 -81°; C3-N4-C5-C6 13°; C9-C10-N11-C12 -34°; C10-N11-C12-O13 -1°,18.11
5,C1-O2-C3-N4 -178°; O2-C3-N4-C5 -178°; C3-N4-C5-C6 -1°; C9-C10-N11-C12 -19°; C10-N11-C12-O13 -2°,20.91